Bond dissociation enthalpies (calculated, isolated molecules, 298.15 K, from a machine-learned potential, ±0.5 kcal/mol)

**NC(=O)N1CC1c1cccs1**

bond	radicals formed	bond dissociation enthalpy (kcal/mol)
C-N	amino radical, [NH2] + O=[C]N1CC1c1cccs1	101.5
C-N	N[C]=O + c1csc(C2C[N]2)c1	86.1
C-C	NC(=O)N1[CH]C1 + [c]1cccs1	114.7
N-H	[NH]C(=O)N1CC1c1cccs1 + hydrogen atom, [H]	112.2
C-H	NC(=O)N1[CH]C1c1cccs1 + hydrogen atom, [H]	105.3
C-H	NC(=O)N1C[C]1c1cccs1 + hydrogen atom, [H]	95.4
C-H	NC(=O)N1CC1c1[c]ccs1 + hydrogen atom, [H]	116.4
C-H	NC(=O)N1CC1c1c[c]cs1 + hydrogen atom, [H]	115.4
C-H	NC(=O)N1CC1c1cc[c]s1 + hydrogen atom, [H]	117.7

**NCN1CC1**

bond	radicals formed	bond dissociation enthalpy (kcal/mol)
C-N	amino radical, [NH2] + [CH2]N1CC1	85.0
C-N	[CH2]N + C1C[N]1	75.3
N-H	[NH]CN1CC1 + hydrogen atom, [H]	101.7
C-H	N[CH]N1CC1 + hydrogen atom, [H]	93.3
C-H	NCN1[CH]C1 + hydrogen atom, [H]	104.5

**NN1CC1**

bond	radicals formed	bond dissociation enthalpy (kcal/mol)
N-N	amino radical, [NH2] + C1C[N]1	61.1
N-H	[NH]N1CC1 + hydrogen atom, [H]	88.1
C-H	NN1[CH]C1 + hydrogen atom, [H]	104.9

**NN1CC1Cc1ccccc1**

bond	radicals formed	bond dissociation enthalpy (kcal/mol)
N-N	amino radical, [NH2] + c1ccc(CC2C[N]2)cc1	62.4
C-C	NN1[CH]C1 + benzyl radical, [CH2]c1ccccc1	84.9
C-C	[CH2]C1CN1N + phenyl radical, [c]1ccccc1	101.1
N-H	[NH]N1CC1Cc1ccccc1 + hydrogen atom, [H]	88.0
C-H	NN1[CH]C1Cc1ccccc1 + hydrogen atom, [H]	104.9
C-H	NN1C[C]1Cc1ccccc1 + hydrogen atom, [H]	103.4
C-H	NN1CC1[CH]c1ccccc1 + hydrogen atom, [H]	88.5
C-H	NN1CC1Cc1[c]cccc1 + hydrogen atom, [H]	112.4
C-H	NN1CC1Cc1c[c]ccc1 + hydrogen atom, [H]	112.3
C-H	NN1CC1Cc1cc[c]cc1 + hydrogen atom, [H]	112.8

**Nc1ccc(N2CC2)cc1**

bond	radicals formed	bond dissociation enthalpy (kcal/mol)
C-N	amino radical, [NH2] + [c]1ccc(N2CC2)cc1	103.4
C-N	Nc1cc[c]cc1 + C1C[N]1	94.3
N-H	[NH]c1ccc(N2CC2)cc1 + hydrogen atom, [H]	87.8
C-H	Nc1[c]cc(N2CC2)cc1 + hydrogen atom, [H]	113.0
C-H	Nc1c[c]c(N2CC2)cc1 + hydrogen atom, [H]	113.4
C-H	Nc1ccc(N2[CH]C2)cc1 + hydrogen atom, [H]	104.2

**O=C(O)CC1CN1B(O)O**

bond	radicals formed	bond dissociation enthalpy (kcal/mol)
C-O	O=[C]CC1CN1B(O)O + hydroxyl radical, [OH]	111.1
C-C	O=[C]O + [CH2]C1CN1B(O)O	94.4
C-C	[CH2]C(=O)O + OB(O)N1[CH]C1	95.3
B-N	O=C(O)CC1C[N]1 + O[B]O	117.9
B-O	O=C(O)CC1CN1[B]O + hydroxyl radical, [OH]	152.1
O-H	[O]C(=O)CC1CN1B(O)O + hydrogen atom, [H]	111.7
C-H	O=C(O)[CH]C1CN1B(O)O + hydrogen atom, [H]	96.9
C-H	O=C(O)C[C]1CN1B(O)O + hydrogen atom, [H]	107.6
C-H	O=C(O)CC1[CH]N1B(O)O + hydrogen atom, [H]	107.6
O-H	[O]B(O)N1CC1CC(=O)O + hydrogen atom, [H]	120.9

**O=CC1CN1C1CCC1**

bond	radicals formed	bond dissociation enthalpy (kcal/mol)
C-C	formyl radical, [CH]=O + [CH]1CN1C1CCC1	90.6
C-N	O=CC1C[N]1 + [CH]1CCC1	83.7
C-H	O=[C]C1CN1C1CCC1 + hydrogen atom, [H]	91.0
C-H	O=C[C]1CN1C1CCC1 + hydrogen atom, [H]	98.5
C-H	O=CC1[CH]N1C1CCC1 + hydrogen atom, [H]	104.6
C-H	O=CC1CN1[C]1CCC1 + hydrogen atom, [H]	95.8
C-H	O=CC1CN1C1[CH]CC1 + hydrogen atom, [H]	101.4
C-H	O=CC1CN1C1C[CH]C1 + hydrogen atom, [H]	100.4

**O=CC1CN1CF**

bond	radicals formed	bond dissociation enthalpy (kcal/mol)
C-C	formyl radical, [CH]=O + FCN1[CH]C1	90.5
C-N	O=CC1C[N]1 + [CH2]F	86.4
C-F	[CH2]N1CC1C=O + fluorine atom, [F]	112.9
C-H	O=[C]C1CN1CF + hydrogen atom, [H]	91.4
C-H	O=C[C]1CN1CF + hydrogen atom, [H]	99.2
C-H	O=CC1[CH]N1CF + hydrogen atom, [H]	107.2
C-H	O=CC1CN1[CH]F + hydrogen atom, [H]	99.4